## Proton affinities, calculated (gas phase, 298.15 K, from a machine-learned potential, ±0.5 kcal/mol)

### CC(=O)C1CCCC(C(C)(C)C)O1

{"ion_formed": "CC(=O)C1CCCC(C(C)(C)C)[OH+]1", "atom": "O", "proton_affinity_kcal_per_mol": 208.3}
{"ion_formed": "CC(=[OH+])C1CCCC(C(C)(C)C)O1", "atom": "O", "proton_affinity_kcal_per_mol": 205.4}

### C=Cc1cc(C#N)ccn1

{"ion_formed": "C=Cc1cc(C#N)cc[nH+]1", "atom": "N", "proton_affinity_kcal_per_mol": 214.1}
{"ion_formed": "C=Cc1cc(C#[NH+])ccn1", "atom": "N", "proton_affinity_kcal_per_mol": 187.7}

### C#CNC(=O)C1(N(C)C)CCSC(C(C)C)O1

{"ion_formed": "C#CNC(=O)C1(N(C)C)CC[SH+]C(C(C)C)O1", "atom": "S", "proton_affinity_kcal_per_mol": 206.7}

### CC(=O)C#CCOC(=O)c1cnn[nH]1

{"ion_formed": "CC(=O)C#CCOC(=O)c1c[nH+]n[nH]1", "atom": "N", "proton_affinity_kcal_per_mol": 211.0}
{"ion_formed": "CC(=O)C#CCOC(=O)c1cn[nH+][nH]1", "atom": "N", "proton_affinity_kcal_per_mol": 206.7}
{"ion_formed": "CC(=[OH+])C#CCOC(=O)c1cnn[nH]1", "atom": "O", "proton_affinity_kcal_per_mol": 196.8}
{"ion_formed": "CC(=O)C#CCOC(=[OH+])c1cnn[nH]1", "atom": "O", "proton_affinity_kcal_per_mol": 188.8}

### FC(F)(F)c1ccc(C2CSCS2)cc1

{"ion_formed": "FC(F)(F)c1ccc(C2CSC[SH+]2)cc1", "atom": "S", "proton_affinity_kcal_per_mol": 197.0}
{"ion_formed": "FC(F)(F)c1ccc(C2C[SH+]CS2)cc1", "atom": "S", "proton_affinity_kcal_per_mol": 196.3}

### CN(C)CC=NC[N+](=O)[O-]

{"ion_formed": "C[NH+](C)CC=NC[N+](=O)[O-]", "atom": "N", "proton_affinity_kcal_per_mol": 228.3}
{"ion_formed": "CN(C)CC=[NH+]C[N+](=O)[O-]", "atom": "N", "proton_affinity_kcal_per_mol": 218.0}

### C#CC1CCCC(C#C)O1

{"ion_formed": "C#CC1CCCC(C#C)[OH+]1", "atom": "O", "proton_affinity_kcal_per_mol": 197.9}

### COCC(=O)CC=O

{"ion_formed": "COCC(=[OH+])CC=O", "atom": "O", "proton_affinity_kcal_per_mol": 202.0}
{"ion_formed": "C[OH+]CC(=O)CC=O", "atom": "O", "proton_affinity_kcal_per_mol": 198.8}

### C#CC1(CNc2nn[nH]n2)SC(C(=O)OC)CC1NO

{"ion_formed": "C#CC1(CNc2nn[nH]n2)SC(C(=O)OC)CC1[NH2+]O", "atom": "N", "proton_affinity_kcal_per_mol": 224.1}
{"ion_formed": "C#CC1(CNc2n[nH]n[nH+]2)SC(C(=O)OC)CC1NO", "atom": "N", "proton_affinity_kcal_per_mol": 218.7}
{"ion_formed": "C#CC1(C[NH2+]c2nn[nH]n2)SC(C(=O)OC)CC1NO", "atom": "N", "proton_affinity_kcal_per_mol": 216.9}
{"ion_formed": "C#CC1(CNc2nn[nH][nH+]2)SC(C(=O)OC)CC1NO", "atom": "N", "proton_affinity_kcal_per_mol": 213.8}
{"ion_formed": "C#CC1(CNc2nn[nH]n2)SC(C(=[OH+])OC)CC1NO", "atom": "O", "proton_affinity_kcal_per_mol": 211.4}
{"ion_formed": "C#CC1(CNc2nn[nH]n2)[SH+]C(C(=O)OC)CC1NO", "atom": "S", "proton_affinity_kcal_per_mol": 206.6}
{"ion_formed": "C#CC1(CNc2n[nH][nH+]n2)SC(C(=O)OC)CC1NO", "atom": "N", "proton_affinity_kcal_per_mol": 199.3}

### O=C(C=CCF)OCCO

{"ion_formed": "OCCOC(=[OH+])C=CCF", "atom": "O", "proton_affinity_kcal_per_mol": 202.7}
{"ion_formed": "O=C(C=CCF)[OH+]CCO", "atom": "O", "proton_affinity_kcal_per_mol": 186.8}

### C1CC2SCCC2CS1

{"ion_formed": "C1CC2C[SH+]CCC2S1", "atom": "S", "proton_affinity_kcal_per_mol": 204.4}
{"ion_formed": "C1CC2[SH+]CCC2CS1", "atom": "S", "proton_affinity_kcal_per_mol": 204.1}